Conformers (calculated, isolated molecules, atoms numbered as in the SMILES, hydrogens last, from a machine-learned potential, ±0.4 kJ/mol):

**C=C[C@H]1CCCCc2cccc(C(C)=O)c21**

| conformer | shape | energy above the lowest (kJ/mol) |
| --- | --- | --- |
| 1 | C1-C2-C3-C4 -143°; C11-C12-C13-C14 43° | 0.00 |
| 2 | C1-C2-C3-C4 -144°; C11-C12-C13-C14 -105° | 4.66 |
| 3 | C1-C2-C3-C4 -143°; C11-C12-C13-C14 -98° | 4.74 |
| 4 | C1-C2-C3-C4 28°; C11-C12-C13-C14 37° | 6.37 |
| 5 | C1-C2-C3-C4 22°; C11-C12-C13-C14 -103° | 10.88 |

**CC(=O)O/C=C\S(C)(=O)=O**

| conformer | shape | energy above the lowest (kJ/mol) |
| --- | --- | --- |
| 1 | C1-C2-O4-C5 -178°; C2-O4-C5-C6 175°; C5-C6-S7-C8 65° | 0.00 |
| 2 | C1-C2-O4-C5 -167°; C2-O4-C5-C6 59°; C5-C6-S7-C8 -105° | 2.90 |
| 3 | C1-C2-O4-C5 179°; C2-O4-C5-C6 177°; C5-C6-S7-C8 -174° | 7.93 |

**N#CC[C@](N)(O)CC(F)(F)F**

| conformer | shape | energy above the lowest (kJ/mol) |
| --- | --- | --- |
| 1 | C2-C3-C4-N5 175°; C3-C4-N5-H14 178°; C3-C4-O6-H16 -68°; C3-C4-C7-C8 168°; C4-C7-C8-F9 50° | 0.00 |
| 2 | C2-C3-C4-N5 55°; C3-C4-N5-H14 174°; C3-C4-O6-H16 179°; C3-C4-C7-C8 -179°; C4-C7-C8-F9 -171° | 0.38 |
| 3 | C2-C3-C4-N5 55°; C3-C4-N5-H14 -177°; C3-C4-O6-H16 -66°; C3-C4-C7-C8 54°; C4-C7-C8-F9 -72° | 0.61 |
| 4 | C2-C3-C4-N5 175°; C3-C4-N5-H14 -68°; C3-C4-O6-H16 -57°; C3-C4-C7-C8 -72°; C4-C7-C8-F9 52° | 1.13 |
| 5 | C2-C3-C4-N5 50°; C3-C4-N5-H14 -46°; C3-C4-O6-H16 165°; C3-C4-C7-C8 -174°; C4-C7-C8-F9 75° | 3.72 |